# Bond dissociation enthalpies, computed (isolated molecules, 298.15 K, some bonds left out, ±2 kJ/mol)

## C#Cc1cc(C(C)C)nc(CC)n1

bond	radicals formed	bond dissociation enthalpy (kJ/mol)
C-H	[C]#Cc1cc(C(C)C)nc(CC)n1 + [H]	559.1
C-C	[C]#C + CCc1n[c]cc(C(C)C)n1	551.7
C-H	C#Cc1[c]c(C(C)C)nc(CC)n1 + [H]	481.0
C-H	C#Cc1cc(C([CH2])C)nc(CC)n1 + [H]	428.4
C-H	C#Cc1cc(C(C)C)nc(C[CH2])n1 + [H]	426.6
C-C	C#Cc1cc(C(C)C)n[c]n1 + [CH2]C	424.6
C-C	C#Cc1c[c]nc(CC)n1 + C[CH]C	412.1
C-H	C#Cc1cc([C](C)C)nc(CC)n1 + [H]	362.0
C-C	C#Cc1cc(C(C)C)nc([CH2])n1 + [CH3]	337.6
C-C	C#Cc1cc([CH]C)nc(CC)n1 + [CH3]	325.6

## C#Cc1cc(C=C)nc(N(C)C)n1

bond	radicals formed	bond dissociation enthalpy (kJ/mol)
C-H	[C]#Cc1cc(C=C)nc(N(C)C)n1 + [H]	558.4
C-C	[C]#C + C=Cc1c[c]nc(N(C)C)n1	550.9
C-H	C#Cc1[c]c(C=C)nc(N(C)C)n1 + [H]	485.8
C-H	[CH]=Cc1cc(C#C)nc(N(C)C)n1 + [H]	470.7
C-C	C#Cc1c[c]nc(N(C)C)n1 + [CH]=C	467.8
C-H	C#Cc1cc([C]=C)nc(N(C)C)n1 + [H]	449.0
C-N	C#Cc1cc(C=C)n[c]n1 + C[N]C	431.5
C-H	C#Cc1cc(C=C)nc(N([CH2])C)n1 + [H]	381.5
C-N	C#Cc1cc(C=C)nc([N]C)n1 + [CH3]	350.6

## C#Cc1cc(C=O)nc(C)n1

bond	radicals formed	bond dissociation enthalpy (kJ/mol)
C-H	[C]#Cc1cc(C=O)nc(C)n1 + [H]	560.6
C-C	[C]#C + Cc1n[c]cc(C=O)n1	552.2
C-H	C#Cc1[c]c(C=O)nc(C)n1 + [H]	490.7
C-C	C#Cc1cc(C=O)n[c]n1 + [CH3]	434.0
C-H	C#Cc1cc([C]=O)nc(C)n1 + [H]	392.5
C-H	C#Cc1cc(C=O)nc([CH2])n1 + [H]	387.3
C-C	C#Cc1c[c]nc(C)n1 + [CH]=O	383.1